# Calculated proton affinities (isolated molecules, 298.15 K, from a machine-learned potential, ±0.02 eV)

## CC(=O)Nc1cscc1C#N

ion formed	atom	proton affinity (eV)
CC(=[OH+])Nc1cscc1C#N	O	8.885
CC(=O)Nc1cscc1C#[NH+]	N	8.261

## O=C(O)CC(=O)C=CC1CO1

ion formed	atom	proton affinity (eV)
O=C(O)CC(=[OH+])C=CC1CO1	O	9.146
O=C(O)CC(=O)C=CC1C[OH+]1	O	8.861